# Computed heats of reaction (isolated molecules, 298.15 K, from a machine-learned potential, ±0.6 kcal/mol)

reaction	type	ΔH (kcal/mol)
C#CC(N)C(=O)NCCl + chlorine (ClCl) ⇌ C#CC(N)(Cl)C(=O)NCCl + hydrogen chloride (Cl)	chlorination of a saturated carbon	-27.6
C#CC(N)C(=O)NCCl + methane (C) ⇌ propyne (C#CC) + NCC(=O)NCCl	exchange of groups with methane	-0.1
C#CC(N)C(=O)NCCl + water (O) ⇌ C#CC(N)C(=O)O + NCCl	hydrolysis of the C(=O)-N bond	4.4
C#CC(N)C(=O)NCCl + chlorine (ClCl) ⇌ C#CC(N)C(=O)NC(Cl)Cl + hydrogen chloride (Cl)	chlorination of a saturated carbon	-25.8
CCCC(=O)CNC(C)=O + methylamine (CN) ⇌ CCCC(CNC(C)=O)=NC + water (O)	imine formation with methylamine	-0.6
CCCC(=O)CNC(C)=O + hydrogen ([H][H]) ⇌ CCCC(O)CNC(C)=O	hydrogenation of the C=O bond	-14.2
CCCC(=O)CNC(C)=O + chlorine (ClCl) ⇌ CCC(Cl)C(=O)CNC(C)=O + hydrogen chloride (Cl)	chlorination of a saturated carbon	-27.9
CCCC(=O)CNC(C)=O + hydroxylamine (NO) ⇌ CCCC(CNC(C)=O)=NO + water (O)	oxime formation	-9.4
C#Cc1cc(NC(C)=O)cc(C(C)(C)C)c1 + water (O) ⇌ C#Cc1cc(N)cc(C(C)(C)C)c1 + acetic acid (CC(=O)O)	hydrolysis of the C(=O)-N bond	1.7
C#Cc1cc(NC(C)=O)cc(C(C)(C)C)c1 + methane (C) ⇌ C#Cc1cc(NC=O)cc(C(C)(C)C)c1 + ethane (CC)	exchange of groups with methane	8.7
C#Cc1cc(NC(C)=O)cc(C(C)(C)C)c1 + methane (C) ⇌ acetylene (C#C) + CC(=O)Nc1cc(C)cc(C(C)(C)C)c1	exchange of groups with methane	8.2
C#Cc1cc(NC(C)=O)cc(C(C)(C)C)c1 + chlorine (ClCl) ⇌ C#Cc1cc(NC(C)=O)cc(C(C)(C)C)c1Cl + hydrogen chloride (Cl)	chlorination of the aromatic ring	-23.9
O=Cc1ccc(S)nn1 + water (O) ⇌ OC(O)c1ccc(S)nn1	hydration of the carbonyl group	-5.8
O=Cc1ccc(S)nn1 + methanol (CO) ⇌ COC(O)c1ccc(S)nn1	addition of methanol to the carbonyl group	-11.0
O=Cc1ccc(S)nn1 + hydrogen ([H][H]) ⇌ OCc1ccc(S)nn1	hydrogenation of the C=O bond	-17.3
O=Cc1ccc(S)nn1 + methane (C) ⇌ formaldehyde (C=O) + Cc1ccc(S)nn1	exchange of groups with methane	10.1
NC(=O)C1CCC(OC(F)(F)F)C1=O + methane (C) ⇌ CC1CCC(OC(F)(F)F)C1=O + formamide (NC=O)	exchange of groups with methane	9.6
NC(=O)C1CCC(OC(F)(F)F)C1=O + hydrogen ([H][H]) ⇌ NC(=O)C1CCC(OC(F)(F)F)C1O	hydrogenation of the C=O bond	-17.5
NC(=O)C1CCC(OC(F)(F)F)C1=O + chlorine (ClCl) ⇌ NC(=O)C1CC(Cl)C(OC(F)(F)F)C1=O + hydrogen chloride (Cl)	chlorination of a saturated carbon	-28.1
NC(=O)C1CCC(OC(F)(F)F)C1=O + methanol (CO) ⇌ COC1(O)C(OC(F)(F)F)CCC1C(N)=O	addition of methanol to the carbonyl group	-11.5
C=CC(OCC=CCc1ccccc1)C(C)=O + hydrogen chloride (Cl) ⇌ CC(=O)C(CCCl)OCC=CCc1ccccc1	addition of hydrogen chloride to the C=C bond	-14.2
C=CC(OCC=CCc1ccccc1)C(C)=O + hydrogen cyanide (C#N) ⇌ C=CC(OCC=CCc1ccccc1)C(C)(O)C#N	addition of hydrogen cyanide to the carbonyl group	-13.0
C=CC(OCC=CCc1ccccc1)C(C)=O + chlorine (ClCl) ⇌ C=CC(OCC=CCc1ccccc1Cl)C(C)=O + hydrogen chloride (Cl)	chlorination of the aromatic ring	-29.6
C=CC(OCC=CCc1ccccc1)C(C)=O + methylamine (CN) ⇌ C=CC(OCC=CCc1ccccc1)C(C)=NC + water (O)	imine formation with methylamine	0.2
CCCCS(C)(=O)=O + methane (C) ⇌ butane (CCCC) + dimethyl sulfone (CS(C)(=O)=O)	exchange of groups with methane	3.4
CCCCS(C)(=O)=O + chlorine (ClCl) ⇌ CCCCS(=O)(=O)CCl + hydrogen chloride (Cl)	chlorination of a saturated carbon	-23.5
CCCCS(C)(=O)=O + chlorine (ClCl) ⇌ CS(=O)(=O)CCCCCl + hydrogen chloride (Cl)	chlorination of a saturated carbon	-29.5
CN=NCC(=O)OC + chlorine (ClCl) ⇌ COC(=O)CN=NCCl + hydrogen chloride (Cl)	chlorination of a saturated carbon	-25.6
CN=NCC(=O)OC + methane (C) ⇌ CN=NC + methyl acetate (COC(C)=O)	exchange of groups with methane	-0.1
CN=NCC(=O)OC + chlorine (ClCl) ⇌ CN=NC(Cl)C(=O)OC + hydrogen chloride (Cl)	chlorination of a saturated carbon	-24.6
CN=NCC(=O)OC + methane (C) ⇌ CCN=NC + methyl formate (COC=O)	exchange of groups with methane	5.6
C=CCc1cccc(OP(=O)(O)O)c1 + chlorine (ClCl) ⇌ C=CC(Cl)c1cccc(OP(=O)(O)O)c1 + hydrogen chloride (Cl)	chlorination of a saturated carbon	-28.4
C=CCc1cccc(OP(=O)(O)O)c1 + hydrogen ([H][H]) ⇌ CCCc1cccc(OP(=O)(O)O)c1	hydrogenation of the C=C bond	-30.5
C=CCc1cccc(OP(=O)(O)O)c1 + methane (C) ⇌ propene (C=CC) + Cc1cccc(OP(=O)(O)O)c1	exchange of groups with methane	2.2
C=CCc1cccc(OP(=O)(O)O)c1 + water (O) ⇌ C=CCc1cccc(O)c1 + phosphoric acid (O=P(O)(O)O)	hydrolysis of the phosphate	-0.9
C=Cc1ccc(CO)o1 + 1,3-butadiene (C=CC=C) ⇌ OCc1ccc(C2CC=CCC2)o1	Diels-Alder reaction with 1,3-butadiene	-36.7
C=Cc1ccc(CO)o1 ⇌ C=Cc1ccc(C=O)o1 + hydrogen ([H][H])	loss of hydrogen from the alcohol	15.0
C=Cc1ccc(CO)o1 + hydrogen bromide (Br) ⇌ CC(Br)c1ccc(CO)o1	addition of hydrogen bromide to the C=C bond	-14.7
C=Cc1ccc(CO)o1 + hydrogen bromide (Br) ⇌ OCc1ccc(CCBr)o1	addition of hydrogen bromide to the C=C bond	-13.6
ClC1CCCC(C2CC2)O1 + hydrogen ([H][H]) ⇌ CC(C)C1CCCC(Cl)O1	opening of the three-membered ring with hydrogen	-36.9
ClC1CCCC(C2CC2)O1 + water (O) ⇌ OC1CCCC(C2CC2)O1 + hydrogen chloride (Cl)	exchange of chlorine for hydroxyl	1.5
ClC1CCCC(C2CC2)O1 + chlorine (ClCl) ⇌ ClC1CCCC(C2(Cl)CC2)O1 + hydrogen chloride (Cl)	chlorination of a saturated carbon	-29.1
ClC1CCCC(C2CC2)O1 ⇌ C1=COC(C2CC2)CC1 + hydrogen chloride (Cl)	loss of hydrogen chloride	15.5